Bonds broken and formed, calculated (isolated molecules, 298.15 K, bond dissociation enthalpies in kJ/mol, ±2 kJ/mol):

CC(C)CNC(=O)CCc1ccccc1 + [H][H] (hydrogen) → Cc1ccccc1 (toluene) + CC(=O)NCC(C)C: ΔH -29.5 kJ/mol
  broken: C-C in CC(C)CNC(=O)CCc1ccccc1 321.7, H-H in [H][H] (hydrogen) 435.4
  formed: C-H in Cc1ccccc1 (toluene) 374.7, C-H in CC(=O)NCC(C)C 411.9

CCCC(N)c1ccc(Cl)cc1 + BrBr (bromine) → Clc1ccc(Br)cc1 + CCCC(N)Br: ΔH -35.5 kJ/mol
  broken: C-C in CCCC(N)c1ccc(Cl)cc1 407.4, Br-Br in BrBr (bromine) 192.5
  formed: C-Br in Clc1ccc(Br)cc1 343.5, C-Br in CCCC(N)Br 291.9

CC(CCN)N=[N+]=[N-] + N (ammonia) → CC(CN)N=[N+]=[N-] + CN (methylamine): ΔH 44.8 kJ/mol
  broken: C-C in CC(CCN)N=[N+]=[N-] 350.7, N-H in N (ammonia) 448.6
  formed: C-N in CC(CN)N=[N+]=[N-] 366.7, C-H in CN (methylamine) 387.8

CSCC(=O)CSC + ClCl (chlorine) → Cl (hydrogen chloride) + CSCC(=O)CSCCl: ΔH -108.9 kJ/mol
  broken: H-C in CSCC(=O)CSC 396.0, Cl-Cl in ClCl (chlorine) 242.0
  formed: H-Cl in Cl (hydrogen chloride) 431.1, C-Cl in CSCC(=O)CSCCl 315.8